Computed proton affinities (gas phase, 298.15 K, machine-learned potential, ±0.5 kcal/mol)

C[Si](C)(C)n1cncn1

| ion formed | atom | proton affinity (kcal/mol) |
| --- | --- | --- |
| C[Si](C)(C)n1c[nH+]cn1 | N | 224.6 |
| C[Si](C)(C)n1cnc[nH+]1 | N | 217.2 |

C[Si](C)(C)n1cnnc1

| ion formed | atom | proton affinity (kcal/mol) |
| --- | --- | --- |
| C[Si](C)(C)n1cn[nH+]c1 | N | 230.1 |